Calculated positions (pm), relaxed molecules. Atoms in the order of the SMILES, hydrogens last

## Sc1cccnc1CCl

15
Sc1cccnc1CCl
S 113.6 169.6 -153.6
C 29.5 33.7 -78.6
C -25.6 -63.9 -161.1
C -87.5 -173.8 -103.6
C -93.7 -181.5 34.9
N -41.7 -88.9 115.5
C 19.6 16.1 60.3
C 78.3 114.0 156.5
Cl -24.3 261.2 169.8
H 67.2 264.0 -70.7
H -20.5 -52.6 -268.4
H -131.5 -251.2 -164.7
H -142.1 -265.1 83.7
H 82.3 70.0 255.4
H 176.4 148.4 124.7

Aromatic bonds: C2:C3, C2:C7, C3:C4, C4:C5, C5:N6, N6:C7

## C/N=N/Cc1ccc(F)cc1

20
C/N=N/Cc1ccc(F)cc1
C 12.5 126.2 346.0
N 70.2 135.7 212.2
N 94.9 24.6 163.3
C 149.9 35.1 26.8
C 48.2 -17.3 -70.8
C 48.8 -150.7 -110.8
C -47.7 -199.5 -198.1
C -144.8 -112.5 -244.0
F -238.5 -158.6 -328.5
C -148.9 20.5 -206.3
C -51.5 67.3 -119.0
H 76.3 182.3 414.0
H 2.7 22.7 378.2
H -84.7 175.2 343.7
H 175.4 139.0 5.6
H 239.6 -26.6 24.4
H 125.6 -217.1 -73.6
H -48.4 -302.6 -230.4
H -226.5 84.9 -245.1
H -53.0 171.0 -87.8

Double bond: N2=N3
Aromatic bonds: C5:C6, C5:C11, C6:C7, C7:C8, C8:C10, C10:C11

## C#CC1=CCC[C@H]1C(C)C

24
C#CC1=CCC[C@H]1C(C)C
C 111.7 -320.8 -93.2
C 122.3 -205.2 -59.8
C 128.4 -69.3 -18.1
C 230.8 14.8 -38.4
C 206.8 147.9 26.8
C 56.3 144.2 59.0
C 17.8 -4.9 63.6
C -124.1 -38.5 16.4
C -147.9 -5.3 -130.5
C -227.4 29.8 105.0
H 104.5 -422.3 -123.3
H 321.8 -11.5 -90.4
H 267.2 156.1 117.6
H 234.2 231.9 -37.1
H 1.6 193.0 -21.7
H 31.9 196.2 151.3
H 26.8 -41.8 166.6
H -135.4 -146.8 27.7
H -142.9 102.2 -148.6
H -247.2 -38.6 -160.6
H -75.0 -54.1 -195.1
H -212.4 4.4 210.0
H -221.2 138.3 95.4
H -328.4 -0.2 77.1

Double bond: C3=C4
Triple bond: C1#C2

## CC(C)(C)[C@H]1CC=CC(=O)C1

27
CC(C)(C)[C@H]1CC=CC(=O)C1
C 144.2 -146.9 -59.1
C 119.4 -24.3 28.8
C 146.1 -62.0 174.7
C 218.5 85.5 -10.1
C -25.2 29.3 15.3
C -57.2 88.6 -122.0
C -200.3 132.2 -133.1
C -297.7 88.5 -52.4
C -271.0 -13.1 51.0
O -356.7 -48.3 129.8
C -132.6 -74.0 50.1
H 247.5 -180.0 -47.5
H 128.5 -125.1 -164.8
H 79.7 -230.2 -31.3
H 84.5 -145.6 207.2
H 250.4 -91.0 187.3
H 126.5 22.6 240.9
H 213.0 109.7 -116.2
H 320.5 52.8 10.7
H 200.1 176.8 46.9
H -34.1 111.3 87.7
H -36.8 15.3 -200.8
H 6.8 174.3 -143.0
H -224.1 203.9 -210.8
H -399.5 124.0 -60.5
H -133.5 -153.1 -25.6
H -116.9 -120.8 147.0

Double bonds: C7=C8, C9=O10

## COC(=O)[C@H]1C=C(S)C1

17
COC(=O)[C@H]1C=C(S)C1
C 233.2 215.6 18.7
O 128.3 136.1 75.2
C 95.0 28.3 2.3
O 148.9 -1.0 -101.4
C -18.7 -46.0 66.8
C -155.8 13.9 39.3
C -198.2 -94.9 -27.1
S -350.8 -139.2 -97.9
C -68.7 -171.5 -10.2
H 203.5 253.5 -78.7
H 323.5 156.1 7.5
H 249.1 296.9 88.6
H 3.6 -62.6 172.2
H -200.0 108.7 66.0
H -302.7 -240.9 -170.1
H -13.8 -191.8 -101.8
H -76.4 -261.5 50.7

Double bonds: C3=O4, C6=C7

## C=CO[C@H](/C=C/COC)c1ccccc1

31
C=CO[C@H](/C=C/COC)c1ccccc1
C 70.0 101.6 -366.2
C -52.5 67.0 -326.5
O -90.9 13.3 -208.0
C 12.9 -18.3 -114.9
C -48.4 -114.8 -17.6
C -48.9 -99.7 114.5
C -108.7 -197.5 210.0
O -158.7 -309.7 141.9
C -218.2 -401.2 230.8
C 71.0 105.0 -50.3
C 205.4 107.4 -14.1
C 259.5 218.5 49.7
C 179.1 328.6 77.1
C 44.9 326.9 40.8
C -9.1 215.3 -22.3
H 81.4 141.5 -465.8
H 157.7 93.9 -304.0
H -138.6 79.4 -390.8
H 92.5 -70.1 -169.9
H -93.7 -202.6 -61.7
H -4.2 -11.9 159.9
H -189.2 -148.5 266.6
H -32.9 -228.5 283.2
H -146.3 -436.2 305.5
H -252.8 -485.8 172.1
H -303.4 -356.2 282.7
H 268.1 21.8 -36.2
H 364.0 219.4 77.2
H 221.0 415.5 125.9
H -17.8 412.5 61.5
H -113.4 213.6 -51.2

Double bonds: C1=C2, C5=C6
Aromatic bonds: C10:C11, C10:C15, C11:C12, C12:C13, C13:C14, C14:C15

## CO[C@@H]1C=C[C@@H](F)C=C1

18
CO[C@@H]1C=C[C@@H](F)C=C1
C -118.6 -51.0 -191.7
O -136.9 79.2 -139.5
C -61.1 104.9 -21.4
C 86.4 99.4 -47.3
C 170.9 25.0 23.9
C 126.7 -64.1 134.9
F 197.4 -29.8 251.2
C -19.4 -56.9 163.8
C -103.7 17.5 92.4
H -181.5 -57.7 -280.0
H -14.5 -68.8 -220.0
H -148.9 -127.7 -120.1
H -87.6 208.1 3.1
H 122.6 161.1 -128.4
H 277.1 26.4 3.1
H 155.4 -167.4 113.6
H -54.6 -116.5 247.0
H -209.5 18.2 115.7

Double bonds: C4=C5, C8=C9

## CC(=O)C(=O)CCC#N

16
CC(=O)C(=O)CCC#N
C 242.3 -52.5 162.3
C 168.8 3.7 44.8
O 220.1 67.0 -44.8
C 17.4 -22.0 39.5
O -36.0 -86.5 126.9
C -56.3 36.5 -77.7
C -205.0 4.3 -70.3
C -277.1 60.6 -184.4
N -331.9 105.9 -275.5
H 347.7 -28.2 154.0
H 200.8 -11.9 254.5
H 227.9 -160.3 166.8
H -11.4 -1.6 -169.5
H -38.6 144.1 -79.7
H -220.6 -103.4 -68.4
H -248.1 43.9 21.5

Double bonds: C2=O3, C4=O5
Triple bond: C8#N9